# Geometry and vibrations, calculated (isolated molecules, Å, at the energy minimum)

## CC[C@@]1(Cl)C[C@@H](S(N)(=O)=O)C[C@](F)([N+](=O)[O-])CS1, C8H14ClFN2O4S2

32
CC[C@@]1(Cl)C[C@@H](S(N)(=O)=O)C[C@](F)([N+](=O)[O-])CS1 C8H14ClFN2O4S2
N -3.24 0.51 0.65
C -2.00 1.33 0.28
N -1.14 -1.61 2.95
H -1.12 -1.36 3.92
C 3.26 -0.53 -2.11
S 0.31 -1.32 2.23
H 2.89 -1.48 -2.47
H -1.91 0.14 -1.52
C -0.87 0.89 1.19
Cl 0.11 -1.18 -2.38
H 1.97 0.76 -3.26
H 4.12 -0.24 -2.71
C 0.87 0.22 -1.52
H -0.15 1.71 1.19
H 1.66 -1.11 -0.07
C 2.19 0.55 -2.21
H -1.27 0.82 2.20
H 3.61 -0.66 -1.08
H 2.56 1.48 -1.77
H 1.70 0.59 0.41
O -3.22 -0.67 0.31
C -0.17 -0.40 0.77
C 1.09 -0.19 -0.06
F -2.31 2.62 0.56
H -0.86 -1.08 0.26
O 1.03 -0.43 3.10
S -0.14 1.72 -1.75
H -2.50 1.79 -1.74
O -4.12 1.05 1.29
H -1.46 -2.55 2.78
O 0.88 -2.55 1.79
C -1.77 1.17 -1.21

Harmonic vibrations (cm^-1): 34, 46, 56, 70, 88, 103, 136, 166, 174, 188, 198, 217, 246, 254, 273, 277, 300, 313, 328, 359, 380, 387, 398, 423, 429, 486, 511, 517, 546, 557, 597, 630, 669, 715, 721, 788, 804, 822, 845, 859, 904, 925, 931, 959, 975, 1017, 1078, 1084, 1096, 1125, 1128, 1140, 1186, 1194, 1215, 1232, 1273, 1284, 1296, 1321, 1330, 1346, 1375, 1386, 1392, 1406, 1421, 1424, 1457, 1472, 1484, 1486, 1512, 1517, 1592, 1625, 3036, 3045, 3054, 3078, 3080, 3088, 3095, 3112, 3131, 3132, 3137, 3147, 3538, 3653
Zero-point energy: 633 kJ/mol
Entropy at 298.15 K (vibrations below 60 cm^-1 counted as 60): 584.3 J/(mol K)
Rotational constants (GHz): 0.373, 0.308, 0.211

## CC[C@@]1(Cl)C[C@H](S(N)(=O)=O)C[C@](F)([N+](=O)[O-])CS1, C8H14ClFN2O4S2

32
CC[C@@]1(Cl)C[C@H](S(N)(=O)=O)C[C@](F)([N+](=O)[O-])CS1 C8H14ClFN2O4S2
C -0.95 -0.31 -0.40
F 1.78 0.89 2.29
H -1.52 2.05 -3.73
H -2.82 1.31 -2.80
Cl -3.20 1.09 -0.10
H -0.02 1.95 -1.74
H 3.12 -2.57 -0.97
O -0.19 -1.42 3.85
O 0.88 -1.06 -2.69
H 1.11 0.44 -0.41
C -0.56 0.88 2.31
H -1.47 -0.88 0.37
H 3.27 -1.22 -1.96
H -1.34 0.40 -3.16
H -0.56 1.46 3.24
C 0.57 -0.49 -0.19
N 0.77 -0.70 3.63
H 1.94 -1.31 1.26
H -1.44 0.25 2.32
C -1.41 1.14 -0.35
O 0.67 -2.94 -1.07
O 1.73 -0.53 4.35
H -1.27 -0.72 -1.35
C 0.90 -0.99 1.21
H -1.42 2.96 -1.46
S 1.15 -1.65 -1.42
C 0.72 0.05 2.29
C -1.74 1.38 -2.90
H 0.26 -1.85 1.43
C -1.10 1.93 -1.63
N 2.78 -1.64 -1.19
S -0.63 2.09 0.98

Harmonic vibrations (cm^-1): 39, 44, 53, 66, 80, 100, 120, 148, 178, 191, 197, 210, 238, 246, 253, 276, 286, 309, 346, 354, 385, 390, 410, 424, 440, 468, 503, 520, 527, 557, 615, 640, 703, 738, 748, 786, 811, 833, 848, 859, 866, 910, 920, 960, 999, 1011, 1047, 1086, 1102, 1110, 1120, 1126, 1177, 1192, 1203, 1233, 1274, 1287, 1302, 1313, 1322, 1355, 1377, 1382, 1391, 1404, 1414, 1423, 1456, 1481, 1485, 1499, 1512, 1522, 1594, 1628, 3038, 3055, 3067, 3074, 3076, 3082, 3084, 3120, 3130, 3132, 3143, 3143, 3539, 3652
Zero-point energy: 633 kJ/mol
Entropy at 298.15 K (vibrations below 60 cm^-1 counted as 60): 588.9 J/(mol K)
Rotational constants (GHz): 0.359, 0.296, 0.196